Reaction enthalpies from bond strengths (calculated, isolated molecules, 298.15 K, bond dissociation enthalpies in kcal/mol, ±0.6 kcal/mol):

O=CC1NC1c1ccccc1 + ClCl → O=CC1(Cl)NC1c1ccccc1 + Cl
Broken: C-H in O=CC1NC1c1ccccc1 100.7, Cl-Cl in ClCl 57.8
Formed: C-Cl in O=CC1(Cl)NC1c1ccccc1 84.0, H-Cl in Cl 103.0
ΔH = 158.5 - 187.0 = -28.5 kcal/mol

CC(=O)NCOC(=O)NCC(=O)O + CCl → C + CC(=O)NC(Cl)OC(=O)NCC(=O)O
Broken: H-C in CC(=O)NCOC(=O)NCC(=O)O 100.0, C-Cl in CCl 83.6
Formed: H-C in C 104.7, C-Cl in CC(=O)NC(Cl)OC(=O)NCC(=O)O 80.0
ΔH = 183.6 - 184.7 = -1.1 kcal/mol

C#Cc1cc(S(C)(=O)=O)ccn1 + F → CS(=O)(=O)c1ccnc(F)c1 + C#C
Broken: C-C in C#Cc1cc(S(C)(=O)=O)ccn1 133.2, F-H in F 136.3
Formed: C-F in CS(=O)(=O)c1ccnc(F)c1 125.8, C-H in C#C 133.2
ΔH = 269.5 - 259.0 = 10.5 kcal/mol

CC(=O)OCOc1cccc(C#N)c1 + OO → N#CO + CC(=O)OCOc1cccc(O)c1
Broken: C-C in CC(=O)OCOc1cccc(C#N)c1 133.5, O-O in OO 50.1
Formed: C-O in N#CO 117.6, C-O in CC(=O)OCOc1cccc(O)c1 111.5
ΔH = 183.6 - 229.1 = -45.5 kcal/mol